Calculated electron affinities of radicals (gas phase, 298.15 K, from a machine-learned potential, ±0.03 eV)

radical: anion | electron affinity (eV)
- C#CCOC(=O)[C](O)Cc1ccccc1: C#CCOC(=O)[C-](O)Cc1ccccc1 | 1.514
- C=CC1=CC1[CH]C(=O)O: C=CC1=CC1[CH-]C(=O)O | 1.605
- C=CC(CC(C=C)c1ccc([NH])cc1)C(=O)O: C=CC(CC(C=C)c1ccc([NH-])cc1)C(=O)O | 1.831
- C=C[C](CC(C=C)c1ccc(N)cc1)C(=O)O: C=C[C-](CC(C=C)c1ccc(N)cc1)C(=O)O | 1.847
- CC[N]c1cccc(OC(C)=O)c1: CC[N-]c1cccc(OC(C)=O)c1 | 1.986
- [CH2]C(=O)Oc1cccc(NCC)c1: [CH2-]C(=O)Oc1cccc(NCC)c1 | 2.143
- [CH2]C(=O)Nc1ccc(C(C)(C)C)nn1: [CH2-]C(=O)Nc1ccc(C(C)(C)C)nn1 | 2.193
- C#CCOC(=O)C([O])Cc1ccccc1: C#CCOC(=O)C([O-])Cc1ccccc1 | 2.646
- CC(C)(C)COC(=O)[N]Cc1ccccc1: CC(C)(C)COC(=O)[N-]Cc1ccccc1 | 2.817
- [C]#CCCC(C)C(C)C: [C-]#CCCC(C)C(C)C | 2.948
- CC(=O)[N]c1ccc(C(C)(C)C)nn1: CC(=O)[N-]c1ccc(C(C)(C)C)nn1 | 3.153
- C=CC1=CC1CC([O])=O: C=CC1=CC1CC(=O)[O-] | 3.418
- C=CC(CC(C=C)c1ccc(N)cc1)C([O])=O: C=CC(CC(C=C)c1ccc(N)cc1)C(=O)[O-] | 3.633
- [C]#CCOC(=O)C(O)Cc1ccccc1: [C-]#CCOC(=O)C(O)Cc1ccccc1 | 3.637